**Enthalpies of isomers, computed (isolated molecules, 298.15 K)**

C9H13NO2 (±0.9 kJ/mol)

isomer	relative enthalpy (kJ/mol)
CC(C)(C)C(=O)/C=C\[C@H](O)C#N	0.0
CC(C)(C)C(=O)/C=C/[C@H](O)C#N	3.2

C13H13F3O (±1.1 kJ/mol)

isomer	relative enthalpy (kJ/mol)
FC(F)(F)O[C@H]1C=CCC[C@@H]1c1ccccc1	0.0
FC(F)(F)O[C@H]1C=CCC[C@H]1c1ccccc1	2.7

C14H25FN2O4 (±1.3 kJ/mol)

isomer	relative enthalpy (kJ/mol)
CCO[C@H]1CCCO[C@H]1C(=O)O[C@]1(NC)CCCN[C@@H]1F	0.0
CCO[C@H]1CCCO[C@H]1C(=O)O[C@]1(NC)CCCN[C@H]1F	14.1
CCO[C@H]1CCCO[C@H]1C(=O)O[C@@]1(NC)CCCN[C@H]1F	23.3
CCO[C@H]1CCCO[C@@H]1C(=O)O[C@]1(NC)CCCN[C@H]1F	28.5

C15H23N3S (±3 kJ/mol)

isomer	relative enthalpy (kJ/mol)
N[C@H](N[C@H]1CCCCS1)[C@@H]1CCc2ccncc2C1	0.0
c1cncc(CN[C@H]2SCCN[C@H]3CCCC[C@H]23)c1	63.4
c1[nH]nc2c1N[C@H]1CCC[C@@H]1[C@H](SC1CCCC1)C2	71.2
c1nc2c(s1)C[C@H](CN[C@H]1C[C@H]3CCCC[C@H]31)NC2	107.0
CN(C)c1ccncc1CCC[C@H]1N[C@@H]2CSC[C@H]12	142.5
CC(C)(C)C1(C#Cc2nnsn2)CCCCCCC1	272.2

C14H21BF2N2O4 (±1.4 kJ/mol)

isomer	relative enthalpy (kJ/mol)
C[C@H](c1cnoc1)[C@@]1(C(F)F)C[C@@H]1B(O)OC(=O)NC(C)(C)C	0.0
C[C@H](c1cnoc1)[C@@]1(C(F)F)C[C@H]1B(O)OC(=O)NC(C)(C)C	0.5
C[C@H](c1cnoc1)[C@]1(C(F)F)C[C@@H]1B(O)OC(=O)NC(C)(C)C	2.3
C[C@H](c1cnoc1)[C@]1(C(F)F)C[C@H]1B(O)OC(=O)NC(C)(C)C	5.0

C4H7ClO3 (±0.8 kJ/mol)

isomer	relative enthalpy (kJ/mol)
O=C[C@H](O)[C@@H](O)CCl	0.0
O=C[C@H](O)[C@H](O)CCl	0.9

C13H13F3O (±1.1 kJ/mol)

isomer	relative enthalpy (kJ/mol)
FC(F)(F)c1ccc([C@H]2CC[C@@H]2[C@H]2CO2)cc1	0.0
FC(F)(F)c1ccc([C@H]2CC[C@@H]2[C@@H]2CO2)cc1	0.8
FC(F)(F)c1ccc([C@H]2CC[C@H]2[C@H]2CO2)cc1	5.3
FC(F)(F)c1ccc([C@H]2CC[C@H]2[C@@H]2CO2)cc1	8.6

C13H13FO4 (±3 kJ/mol)

isomer	relative enthalpy (kJ/mol)
CC(=O)CCC(=O)OC(=O)Cc1ccc(F)cc1	0.0
C=C[C@H](OC(=O)CCC(=O)O)c1ccc(F)cc1	19.8
C=C[C@H](CC(=O)O)OC(=O)Cc1ccc(F)cc1	23.9
C=C[C@H](OC(=O)CC(=O)OC)c1ccc(F)cc1	79.7